**Computed bond strengths of Cc1ccc(C=N)cc1 (isolated molecules, 298.15 K, machine-learned potential, ±0.5 kcal/mol)**

bond: radicals formed | bond dissociation enthalpy (kcal/mol)
C-H: Cc1c[c]c(C=N)cc1 + hydrogen atom ([H]) | 112.8
C-H: Cc1[c]cc(C=N)cc1 + hydrogen atom ([H]) | 112.8
C-C: Cc1cc[c]cc1 + [CH]=N | 105.3
C-C: methyl radical ([CH3]) + N=Cc1cc[c]cc1 | 103.5
C-H: Cc1ccc([C]=N)cc1 + hydrogen atom ([H]) | 96.9
N-H: Cc1ccc(C=[N])cc1 + hydrogen atom ([H]) | 91.3
C-H: [CH2]c1ccc(C=N)cc1 + hydrogen atom ([H]) | 88.5